Computed vibrations (isolated molecules, harmonic)

C=C/C(Cc1ccc(C#N)cc1)=N/C, C12H12N2:

Harmonic vibrations (cm^-1): 25, 41, 77, 98, 104, 122, 150, 225, 236, 282, 322, 384, 398, 408, 441, 489, 534, 544, 554, 560, 652, 681, 720, 767, 818, 843, 857, 862, 935, 943, 978, 993, 1027, 1030, 1041, 1052, 1094, 1131, 1159, 1198, 1203, 1215, 1229, 1291, 1301, 1319, 1332, 1363, 1433, 1445, 1457, 1481, 1501, 1526, 1547, 1611, 1658, 1662, 1685, 2281, 3013, 3061, 3080, 3102, 3132, 3156, 3178, 3185, 3186, 3208, 3210, 3246
Zero-point energy: 551 kJ/mol
Entropy at 298.15 K (vibrations below 60 cm^-1 counted as 60): 482.8 J/(mol K)
Rotational constants (GHz): 1.421, 0.356, 0.331

C=C/C(Cc1ccc(C#N)cc1)=N\C, C12H12N2:

Harmonic vibrations (cm^-1): 27, 46, 59, 89, 114, 132, 145, 230, 252, 265, 296, 356, 396, 409, 433, 471, 491, 548, 554, 616, 657, 689, 729, 763, 811, 836, 859, 872, 926, 959, 977, 998, 1019, 1030, 1041, 1067, 1088, 1128, 1146, 1198, 1206, 1217, 1228, 1299, 1310, 1332, 1336, 1366, 1431, 1444, 1453, 1483, 1500, 1522, 1546, 1611, 1648, 1659, 1686, 2280, 3019, 3058, 3087, 3112, 3136, 3160, 3176, 3188, 3195, 3208, 3209, 3250
Zero-point energy: 551 kJ/mol
Entropy at 298.15 K (vibrations below 60 cm^-1 counted as 60): 485.9 J/(mol K)
Rotational constants (GHz): 1.552, 0.339, 0.314

C=C/C(Cc1ccc(C)cc1)=N/C, C12H15N:

Harmonic vibrations (cm^-1): 6, 24, 44, 88, 98, 118, 135, 213, 273, 282, 318, 362, 400, 414, 426, 486, 498, 544, 569, 648, 698, 716, 787, 802, 843, 854, 856, 932, 942, 966, 986, 1009, 1026, 1030, 1041, 1052, 1065, 1096, 1133, 1159, 1199, 1207, 1217, 1246, 1292, 1302, 1322, 1336, 1363, 1418, 1433, 1444, 1456, 1483, 1497, 1500, 1503, 1527, 1555, 1622, 1660, 1665, 1685, 3013, 3038, 3058, 3080, 3096, 3105, 3127, 3128, 3155, 3162, 3168, 3180, 3184, 3185, 3245
Zero-point energy: 627 kJ/mol
Entropy at 298.15 K (vibrations below 60 cm^-1 counted as 60): 483.5 J/(mol K)
Rotational constants (GHz): 1.448, 0.456, 0.411

C=C/C(Cc1ccc(F)cc1)=N/C, C11H12FN:

Harmonic vibrations (cm^-1): 26, 43, 90, 100, 120, 142, 217, 280, 293, 343, 382, 423, 427, 429, 496, 507, 544, 567, 643, 700, 713, 797, 820, 832, 852, 863, 932, 942, 961, 980, 1026, 1030, 1035, 1052, 1095, 1114, 1159, 1180, 1200, 1220, 1266, 1292, 1302, 1321, 1326, 1358, 1433, 1448, 1456, 1483, 1503, 1526, 1552, 1643, 1658, 1661, 1684, 3012, 3060, 3079, 3100, 3129, 3156, 3176, 3183, 3184, 3215, 3215, 3246
Zero-point energy: 534 kJ/mol
Entropy at 298.15 K (vibrations below 60 cm^-1 counted as 60): 461.4 J/(mol K)
Rotational constants (GHz): 1.459, 0.446, 0.403